A distorted molecule, calculated forces (kcal/mol/Å, ±0.2) and positions (Å). Atoms in the order of the SMILES, hydrogens last

**C=C[C@@H](O/C=C/C(F)F)Oc1ccccc1**

Energy above the relaxed shape: 9.5 kcal/mol

C1: force (-29.3, 72.1, 38.6); at (-2.542, 1.810, 1.348)
C2: force (60.3, 8.6, -34.2); at (-1.602, 2.203, 0.548)
C3: force (-16.1, -19.3, -26.3); at (-0.772, 1.272, -0.297)
O4: force (-37.5, 4.5, -38.4); at (0.645, 1.485, -0.163)
C5: force (6.8, -4.3, 41.9); at (1.130, 1.253, 1.037)
C6: force (-15.7, -13.8, 5.4); at (2.391, 1.567, 1.337)
C7: force (-15.9, -11.9, 11.6); at (2.906, 1.268, 2.680)
F8: force (10.7, -7.0, -4.3); at (3.966, 0.428, 2.644)
F9: force (1.9, 9.3, 7.5); at (3.357, 2.396, 3.275)
O10: force (13.7, 31.6, 3.1); at (-1.157, -0.067, 0.016)
C11: force (3.6, -20.3, -17.9); at (-0.807, -1.035, -0.870)
C12: force (2.3, 3.9, 4.8); at (0.065, -0.897, -1.960)
C13: force (-23.8, 3.7, 28.0); at (0.343, -1.984, -2.809)
C14: force (-18.6, 17.9, 17.4); at (-0.266, -3.211, -2.578)
C15: force (20.5, 16.0, -4.1); at (-1.182, -3.338, -1.509)
C16: force (-15.2, -21.0, 7.2); at (-1.422, -2.263, -0.648)
H17: force (7.3, -16.7, -12.8); at (-3.053, 2.574, 1.975)
H18: force (-15.4, -59.5, 4.3); at (-2.862, 0.849, 1.423)
H19: force (-9.5, -1.8, 7.1); at (-1.238, 3.224, 0.433)
H20: force (10.0, 0.8, 22.1); at (-0.987, 1.431, -1.389)
H21: force (9.7, 2.2, -3.5); at (0.424, 0.822, 1.758)
H22: force (12.5, 7.2, -6.7); at (3.022, 1.976, 0.586)
H23: force (8.3, 12.6, -10.3); at (2.154, 0.778, 3.342)
H24: force (1.1, -1.2, -1.6); at (0.556, 0.051, -2.124)
H25: force (13.2, 2.3, -13.2); at (0.982, -1.843, -3.640)
H26: force (4.2, -16.4, -8.9); at (-0.114, -4.009, -3.257)
H27: force (-4.4, -6.6, 0.3); at (-1.665, -4.276, -1.323)
H28: force (15.5, 6.9, -17.1); at (-2.128, -2.400, 0.201)